**Electron affinities of radicals, computed (gas phase, 298.15 K, ±0.5 kcal/mol)**

radical: anion, electron affinity (kcal/mol)
[NH]CC1CCCC1O[N+](=O)[O-]: [NH-]CC1CCCC1O[N+](=O)[O-], 29.8
NCC1CCCC1[S]: NCC1CCCC1[S-], 52.9
[O]C(=O)C1CCCC1C(=O)O: O=C([O-])C1CCCC1C(=O)O, 98.5
O=C(O)[C]1CCCC1C(=O)O: O=C(O)[C-]1CCCC1C(=O)O, 56.6
[O]C(=O)C1CCCC1C(F)(F)F: O=C([O-])C1CCCC1C(F)(F)F, 87.2
O=C(O)[C]1CCCC1C(F)(F)F: O=C(O)[C-]1CCCC1C(F)(F)F, 46.1
[O]C(=O)C1CCCC1C1CC1: O=C([O-])C1CCCC1C1CC1, 78.7
O=C(O)[C]1CCCC1C1CC1: O=C(O)[C-]1CCCC1C1CC1, 36.2
[O]C(=O)C1CCCC1F: O=C([O-])C1CCCC1F, 85.3
O=C(O)[C]1CCCC1F: O=C(O)[C-]1CCCC1F, 48.0